Geometry, calculated (isolated molecules, Å, at the energy minimum)

47
C16H24F3N2OP
H 1.185 -1.879 -3.341
H -1.433 0.250 -1.621
C 2.380 -0.399 -2.233
C 1.472 0.653 -1.794
F 2.582 -2.983 0.392
N -0.409 -1.131 0.553
H -2.588 -1.057 -1.475
H -1.720 1.229 3.393
N -0.445 -0.344 2.919
C -3.282 1.203 0.794
C -2.218 -0.156 -0.987
H -0.781 4.498 1.376
H 3.085 -0.603 -0.200
H -4.319 0.487 -0.993
H 0.778 -1.821 2.128
C 3.765 -3.042 -0.230
C -1.481 3.662 1.359
F 4.026 -4.323 -0.478
C 3.477 -0.729 -1.208
C 1.709 -1.764 -2.396
C -1.866 0.822 1.227
H -2.257 3.867 0.621
H 4.762 -2.356 -1.952
H 0.186 3.437 -0.844
H -1.940 3.591 2.344
H -0.938 -2.229 2.219
H -3.570 2.229 1.014
C -0.228 -1.435 1.977
H 2.841 -0.125 -3.183
H -2.416 -1.167 0.856
C -1.691 0.386 2.699
H -3.981 0.558 1.336
H 1.026 -1.961 -1.566
P -0.529 2.129 1.011
H -1.174 2.461 -1.378
O 2.800 -2.682 -2.394
H 4.353 -0.096 -1.314
F 4.695 -2.597 0.629
C 3.783 -2.206 -1.497
H 0.327 0.307 2.856
H -3.190 1.779 -1.310
C 0.697 1.481 -1.379
H -2.529 -0.271 2.955
H 0.331 -0.514 0.233
C -0.245 2.434 -0.807
C -3.340 0.876 -0.719
C -1.690 -0.473 0.407
SMILES: C[P@](CC#C[C@@H]1CO[C@H](C(F)(F)F)C1)[C@@]12CCC[C@H]1NCNC2

39
C13H16N3O6P
O 2.460 -0.695 2.236
H 3.849 -4.042 3.068
H 0.180 0.292 -3.854
H 5.304 -1.955 3.477
H -1.690 4.451 -1.518
C -1.786 0.796 -3.040
O 0.763 -0.264 4.255
C -2.109 -0.601 -0.220
H 4.709 -2.110 1.816
N 1.084 -1.421 4.050
N 0.470 -1.823 1.773
H -4.665 0.805 -3.266
N -0.215 2.365 -3.382
C 3.469 -3.052 3.297
C 4.411 -1.954 2.852
C 0.069 -0.725 1.253
C -4.330 -0.159 -3.648
C -1.286 2.894 -2.892
C 3.684 -0.634 2.978
H 0.318 4.445 -3.267
H -4.189 -0.090 -4.725
H 0.602 0.213 1.390
C -1.111 -0.694 0.455
O 2.225 -2.966 2.588
H 4.236 0.195 2.549
C 1.644 -1.741 2.574
H -3.765 0.455 -0.958
H 3.457 -0.401 4.023
C -0.524 1.013 -3.480
H -2.345 4.710 -3.135
H -5.096 -0.910 -3.454
H 3.269 -2.990 4.368
O 1.008 -2.339 4.842
O -0.333 5.074 -2.934
H -3.979 -1.301 -0.867
O -2.289 2.032 -2.653
P -2.757 -0.708 -2.874
C -1.478 4.339 -2.585
C -3.266 -0.506 -1.091
SMILES: C[P@](CC#C/C=N/C1([N+](=O)[O-])OCCCO1)c1cnc(CO)o1